# Calculated proton affinities (gas phase, 298.15 K, ±0.03 eV)

## CC(=O)Nc1cccc(C(=O)NCC(C)C)c1

{"ion_formed": "CC(=O)Nc1cccc(C(=[OH+])NCC(C)C)c1", "atom": "O", "proton_affinity_ev": 9.708}
{"ion_formed": "CC(=[OH+])Nc1cccc(C(=O)NCC(C)C)c1", "atom": "O", "proton_affinity_ev": 9.164}

## CC(=O)Nc1cccc(C(=O)NCC(F)(F)F)c1

{"ion_formed": "CC(=O)Nc1cccc(C(=[OH+])NCC(F)(F)F)c1", "atom": "O", "proton_affinity_ev": 9.282}
{"ion_formed": "CC(=[OH+])Nc1cccc(C(=O)NCC(F)(F)F)c1", "atom": "O", "proton_affinity_ev": 9.084}

## CC(=O)Nc1cccc(C(=O)NCC2CC2)c1

{"ion_formed": "CC(=O)Nc1cccc(C(=[OH+])NCC2CC2)c1", "atom": "O", "proton_affinity_ev": 9.738}
{"ion_formed": "CC(=[OH+])Nc1cccc(C(=O)NCC2CC2)c1", "atom": "O", "proton_affinity_ev": 9.352}